Enthalpies of isomers (calculated, gas phase, 298.15 K)

C11H11BBrN3O3 (±0.04 eV)

{"isomer": "CC(=O)c1c([C@@H](Br)CB(O)O)ncc2cncnc12", "delta_h_relative_to_the_lowest_isomer_listed_ev": 0.695}
{"isomer": "O=C(Nc1ccc2c(c1)ncn2B(O)O)C1(Br)CC1", "delta_h_relative_to_the_lowest_isomer_listed_ev": 0.000}

C15H22N6O (±0.014 eV)

{"isomer": "O=C(C[C@@H]1CCCC[C@H]1CCCn1cnnn1)n1ccnc1", "delta_h_relative_to_the_lowest_isomer_listed_ev": 0.053}
{"isomer": "O=C(C[C@@H]1CCCC[C@@H]1CCCn1cnnn1)n1ccnc1", "delta_h_relative_to_the_lowest_isomer_listed_ev": 0.000}

C15H16BrN3 (±0.013 eV)

{"isomer": "CC(C)(C)/C(=N\\c1ccnnc1)c1ccccc1Br", "delta_h_relative_to_the_lowest_isomer_listed_ev": 0.237}
{"isomer": "CC(C)(C)/C(=N/c1ccnnc1)c1ccccc1Br", "delta_h_relative_to_the_lowest_isomer_listed_ev": 0.000}

C7H13NS2 (±0.02 eV)

{"isomer": "C=C[C@@H](S/C=C\\S)N(C)C", "delta_h_relative_to_the_lowest_isomer_listed_ev": 1.719}
{"isomer": "C1C[C@@H]2SCCSC[C@@H]2N1", "delta_h_relative_to_the_lowest_isomer_listed_ev": 0.195}
{"isomer": "C1CS[C@@H]2SCNC[C@H]2C1", "delta_h_relative_to_the_lowest_isomer_listed_ev": 0.000}

C6H12FN (±0.008 eV)

{"isomer": "C[C@@H]1CCC[C@H](F)N1", "delta_h_relative_to_the_lowest_isomer_listed_ev": 0.102}
{"isomer": "C[C@@H]1CCC[C@@H](F)N1", "delta_h_relative_to_the_lowest_isomer_listed_ev": 0.000}

C5H7F3S (±0.018 eV)

{"isomer": "CS[C@@H]1C[C@H]1C(F)(F)F", "delta_h_relative_to_the_lowest_isomer_listed_ev": 1.005}
{"isomer": "C=CCSCC(F)(F)F", "delta_h_relative_to_the_lowest_isomer_listed_ev": 0.810}
{"isomer": "FC(F)(F)C/C=C/CS", "delta_h_relative_to_the_lowest_isomer_listed_ev": 0.641}
{"isomer": "FC(F)(F)[C@@H]1CCSC1", "delta_h_relative_to_the_lowest_isomer_listed_ev": 0.000}

C7H14O (±0.008 eV)

{"isomer": "CC(C)(C)C/C=C/O", "delta_h_relative_to_the_lowest_isomer_listed_ev": 0.028}
{"isomer": "CC(C)(C)C/C=C\\O", "delta_h_relative_to_the_lowest_isomer_listed_ev": 0.000}

C16H26Cl2N2O2 (±0.014 eV)

{"isomer": "CC(=O)[C@@]1(NC(=O)CCl)CC[C@@H]2C[C@@H](Cl)[C@@H](CN)CC[C@@H]2C1", "delta_h_relative_to_the_lowest_isomer_listed_ev": 0.200}
{"isomer": "CC(=O)[C@@]1(NC(=O)CCl)CC[C@@H]2C[C@@H](Cl)[C@H](CN)CC[C@@H]2C1", "delta_h_relative_to_the_lowest_isomer_listed_ev": 0.144}
{"isomer": "CC(=O)[C@@]1(NC(=O)CCl)CC[C@@H]2C[C@H](Cl)[C@@H](CN)CC[C@@H]2C1", "delta_h_relative_to_the_lowest_isomer_listed_ev": 0.132}
{"isomer": "CC(=O)[C@@]1(NC(=O)CCl)CC[C@@H]2C[C@H](Cl)[C@@H](CN)CC[C@H]2C1", "delta_h_relative_to_the_lowest_isomer_listed_ev": 0.000}